Reaction enthalpies from bond strengths, computed (isolated molecules, 298.15 K, bond dissociation enthalpies in kcal/mol, machine-learned potential, ±0.6 kcal/mol)

CC(=O)C1CC(F)OC1=O + ClCl (chlorine) -> Cl (hydrogen chloride) + CC(=O)C1(Cl)CC(F)OC1=O: ΔH -23.5 kcal/mol
  broken: H-C in CC(=O)C1CC(F)OC1=O 90.4, Cl-Cl in ClCl (chlorine) 57.8
  formed: H-Cl in Cl (hydrogen chloride) 103.0, C-Cl in CC(=O)C1(Cl)CC(F)OC1=O 68.7

C=C(C)C(N)(O)CCc1ccccc1 + Cl (hydrogen chloride) -> C=C(C)C(N)(O)CCl + Cc1ccccc1 (toluene): ΔH 4.9 kcal/mol
  broken: C-C in C=C(C)C(N)(O)CCc1ccccc1 78.5, Cl-H in Cl (hydrogen chloride) 103.0
  formed: C-Cl in C=C(C)C(N)(O)CCl 87.1, C-H in Cc1ccccc1 (toluene) 89.5